Computed effects of one substituent (gas phase, 298.15 K, ±0.5 kcal/mol):

**Bond dissociation enthalpy**

substituent: molecule; product; bond dissociation enthalpy (kcal/mol)
- 4-aminophenyl: CP(C)C(O)(O)Cc1ccc(N)cc1; CP(C)C(O)(O)[CH]c1ccc(N)cc1 + [H]; 88.5
- hydroxy: CP(C)C(O)(O)CO; CP(C)C(O)(O)[CH]O + [H]; 93.7
- methoxy: COCC(O)(O)P(C)C; CO[CH]C(O)(O)P(C)C + [H]; 95.1
- nitro: CP(C)C(O)(O)C[N+](=O)[O-]; CP(C)C(O)(O)[CH][N+](=O)[O-] + [H]; 98.1
- hydroxymethyl: CP(C)C(O)(O)CCO; CP(C)C(O)(O)[CH]CO + [H]; 99.5

- isopropyl: CC(=O)c1ccc(C(C)C)cc1; CC(=O)c1c[c]c(C(C)C)cc1 + [H]; 112.2
- methyl: CC(=O)c1ccc(C)cc1; CC(=O)c1c[c]c(C)cc1 + [H]; 112.6
- mercapto: CC(=O)c1ccc(S)cc1; CC(=O)c1c[c]c(S)cc1 + [H]; 112.8
- methoxycarbonyl: COC(=O)c1ccc(C(C)=O)cc1; COC(=O)c1[c]cc(C(C)=O)cc1 + [H]; 114.0
- acetoxy: CC(=O)Oc1ccc(C(C)=O)cc1; CC(=O)Oc1[c]cc(C(C)=O)cc1 + [H]; 114.7

**Deprotonation enthalpy**

substituent: molecule; product; deprotonation enthalpy (kcal/mol)
- formyl: CCC(C)C=O; CC[C-](C)C=O; 364.3
- acetyl: CCC(C)C(C)=O; CC[C-](C)C(C)=O; 369.7
- methylsulfonyl: CCC(C)S(C)(=O)=O; CC[C-](C)S(C)(=O)=O; 370.2
- methoxycarbonyl: CCC(C)C(=O)OC; CC[C-](C)C(=O)OC; 373.4
- cyano: CCC(C)C#N; CC[C-](C)C#N; 377.1